Bond dissociation enthalpy by substituent (computed, gas phase, 298.15 K, ±0.5 kcal/mol):

substituent: molecule | product | bond dissociation enthalpy (kcal/mol)
methyl: C=CCNS(=O)(=O)c1cccc(C)c1 | C=CCNS(=O)(=O)c1[c]ccc(C)c1 + [H] | 114.6
fluoro: C=CCNS(=O)(=O)c1cccc(F)c1 | C=CCNS(=O)(=O)c1[c]ccc(F)c1 + [H] | 115.3
dimethylamino: C=CCNS(=O)(=O)c1cccc(N(C)C)c1 | C=CCNS(=O)(=O)c1[c]ccc(N(C)C)c1 + [H] | 115.3
chloro: C=CCNS(=O)(=O)c1cccc(Cl)c1 | C=CCNS(=O)(=O)c1[c]ccc(Cl)c1 + [H] | 115.1
trifluoromethyl: C=CCNS(=O)(=O)c1cccc(C(F)(F)F)c1 | C=CCNS(=O)(=O)c1[c]ccc(C(F)(F)F)c1 + [H] | 114.8

H: NC(B(O)O)C(=O)O | [NH]C(B(O)O)C(=O)O + [H] | 99.8
formyl: O=CNC(B(O)O)C(=O)O | O=C[N]C(B(O)O)C(=O)O + [H] | 110.3
methylsulfonyl: CS(=O)(=O)NC(B(O)O)C(=O)O | CS(=O)(=O)[N]C(B(O)O)C(=O)O + [H] | 99.3
4-methylphenyl: Cc1ccc(NC(B(O)O)C(=O)O)cc1 | Cc1ccc([N]C(B(O)O)C(=O)O)cc1 + [H] | 86.5
dimethylamino: CN(C)NC(B(O)O)C(=O)O | CN(C)[N]C(B(O)O)C(=O)O + [H] | 81.5

cyano: COC(=O)c1ccc(C#N)cc1 | COC(=O)c1c[c]c(C#N)cc1 + [H] | 114.8
methoxy: COC(=O)c1ccc(OC)cc1 | COC(=O)c1c[c]c(OC)cc1 + [H] | 112.8
2-oxopropyl: COC(=O)c1ccc(CC(C)=O)cc1 | COC(=O)c1c[c]c(CC(C)=O)cc1 + [H] | 113.6
H: COC(=O)c1ccccc1 (methoxycarbonylbenzene) | COC(=O)c1c[c]ccc1 + [H] | 112.9
vinyl: C=Cc1ccc(C(=O)OC)cc1 | C=Cc1[c]cc(C(=O)OC)cc1 + [H] | 112.4